# Computed conformers of FC(F)(F)[C@@]1(Cl)CCCCN1 (gas phase, atoms numbered as in the SMILES, hydrogens last, from a machine-learned potential, ±0.1 kcal/mol)

| conformer | shape | relative energy (kcal/mol) |
| --- | --- | --- |
| 1 | F1-C2-C5-Cl6 68° | 0.00 |
| 2 | F1-C2-C5-Cl6 -65°; C2 on C5 equatorial; Cl6 on C5 axial | 0.33 |
| 3 | F1-C2-C5-Cl6 -178°; C2 on C5 axial; Cl6 on C5 equatorial | 0.37 |
| 4 | F1-C2-C5-Cl6 62° | 2.73 |